# Electron affinities of radicals, calculated (isolated molecules, 298.15 K, from a machine-learned potential, ±2 kJ/mol)

radical             anion                electron affinity (kJ/mol)
CC(C)N1CCN([S])CC1  CC(C)N1CCN([S-])CC1  132